Bonds broken and formed, calculated (isolated molecules, 298.15 K, bond dissociation enthalpies in kJ/mol, machine-learned potential, ±1.9 kJ/mol)

CC(C)CCC#N + O -> CC(O)CCC#N + C: ΔH 24.3 kJ/mol
  broken: C-C in CC(C)CCC#N 370.5, O-H in O 496.4
  formed: C-O in CC(O)CCC#N 404.6, C-H in C 438.0

CC(Cl)C#N + OO -> O + CC(O)(Cl)C#N: ΔH -275.4 kJ/mol
  broken: H-C in CC(Cl)C#N 369.8, O-O in OO 209.5
  formed: H-O in O 496.4, C-O in CC(O)(Cl)C#N 358.3